Tautomeric equilibria, calculated (gas phase, 298.15 K, ±0.3 kcal/mol)

tautomer A: tautomer B; ΔH (A to B) (kcal/mol); ΔG (A to B) (kcal/mol); B at equilibrium (%)
- CC1N=CNC1=O: Cc1[nH]cnc1O; 4.2; 3.9; <1
- CC1NC=NC1=O: Cc1[nH]cnc1O; -1.2; -1.3; 90
- CC1N=CN=C1O: Cc1[nH]cnc1O; -7.5; -8.1; >99
- Cc1nc[nH]c1O: Cc1[nH]cnc1O; -4.7; -4.1; >99